Computed vibrations (gas phase, harmonic)

C=C[C@H](S/C=C\Cl)[Si](C)(C)C, C8H15ClSSi:

Vibrational wavenumbers, cm⁻¹: 21, 28, 56, 64, 78, 133, 136, 143, 158, 161, 176, 189, 202, 224, 265, 290, 320, 397, 422, 570, 598, 648, 666, 681, 682, 704, 715, 730, 763, 786, 821, 854, 867, 869, 885, 893, 924, 961, 1020, 1119, 1135, 1181, 1247, 1290, 1292, 1298, 1319, 1321, 1454, 1456, 1459, 1459, 1468, 1468, 1476, 1616, 1673, 3028, 3029, 3029, 3029, 3109, 3110, 3111, 3117, 3119, 3120, 3138, 3150, 3178, 3235, 3236
Zero-point energy: 129.5 kcal/mol
Entropy at 298.15 K (vibrations below 60 cm^-1 counted as 60): 542.4 J/(mol K)
Rotational constants (GHz): 1.175, 0.364, 0.310

C=C[C@H](S/C=C/Cl)c1ccc(N)cc1, C11H12ClNS:

Vibrational wavenumbers, cm⁻¹: 26, 41, 44, 70, 95, 113, 145, 181, 236, 253, 272, 282, 335, 361, 379, 396, 415, 424, 526, 542, 620, 643, 655, 730, 774, 798, 811, 825, 828, 849, 859, 866, 936, 944, 948, 968, 973, 1011, 1033, 1090, 1141, 1151, 1192, 1200, 1214, 1242, 1288, 1299, 1309, 1322, 1351, 1363, 1457, 1475, 1558, 1612, 1633, 1657, 1675, 1682, 3071, 3142, 3165, 3170, 3171, 3175, 3185, 3188, 3221, 3238, 3569, 3672
Zero-point energy: 127.3 kcal/mol
Entropy at 298.15 K (vibrations below 60 cm^-1 counted as 60): 513.7 J/(mol K)
Rotational constants (GHz): 1.418, 0.201, 0.191

C=C[C@H](S/C=C/F)C(=O)OC, C7H9FO2S:

Vibrational wavenumbers, cm⁻¹: 34, 47, 56, 89, 120, 140, 156, 190, 216, 247, 303, 312, 334, 398, 450, 470, 613, 690, 760, 817, 835, 885, 926, 935, 945, 968, 1019, 1046, 1138, 1172, 1186, 1187, 1224, 1238, 1240, 1318, 1330, 1360, 1463, 1480, 1497, 1508, 1672, 1689, 1785, 3068, 3106, 3147, 3152, 3184, 3189, 3195, 3224, 3243
Zero-point energy: 94.3 kcal/mol
Entropy at 298.15 K (vibrations below 60 cm^-1 counted as 60): 473.7 J/(mol K)
Rotational constants (GHz): 1.256, 0.575, 0.487

C=C[C@H](S/C=C\F)C(C)(C)C, C9H15FS:

Vibrational wavenumbers, cm⁻¹: 27, 49, 66, 96, 112, 190, 209, 232, 234, 259, 272, 301, 324, 351, 371, 411, 439, 455, 506, 646, 658, 737, 764, 814, 828, 888, 916, 936, 951, 954, 965, 994, 1020, 1045, 1052, 1056, 1153, 1191, 1238, 1256, 1267, 1280, 1316, 1338, 1366, 1404, 1408, 1434, 1460, 1486, 1489, 1490, 1510, 1512, 1522, 1679, 1682, 3028, 3031, 3036, 3045, 3101, 3105, 3109, 3116, 3119, 3124, 3138, 3165, 3187, 3234, 3234
Zero-point energy: 137.8 kcal/mol
Entropy at 298.15 K (vibrations below 60 cm^-1 counted as 60): 481.2 J/(mol K)
Rotational constants (GHz): 1.478, 0.564, 0.462

C=C[C@H](S/C=C/F)S(C)(=O)=O, C6H9FO2S2:

Vibrational wavenumbers, cm⁻¹: 36, 58, 64, 71, 148, 162, 182, 206, 242, 265, 295, 315, 341, 368, 406, 462, 503, 542, 613, 734, 776, 817, 838, 883, 945, 953, 964, 974, 980, 1010, 1143, 1152, 1175, 1195, 1232, 1236, 1325, 1331, 1349, 1375, 1455, 1460, 1465, 1673, 1685, 3065, 3081, 3152, 3166, 3188, 3190, 3204, 3222, 3248
Zero-point energy: 91.4 kcal/mol
Entropy at 298.15 K (vibrations below 60 cm^-1 counted as 60): 476.7 J/(mol K)
Rotational constants (GHz): 1.238, 0.539, 0.475

C=C[C@H](S/C=C\F)[N+](=O)[O-], C5H6FNO2S:

Vibrational wavenumbers, cm⁻¹: 25, 49, 68, 91, 144, 170, 230, 249, 286, 388, 446, 507, 608, 641, 692, 758, 773, 807, 851, 910, 914, 961, 982, 1008, 1064, 1182, 1244, 1256, 1273, 1321, 1366, 1389, 1463, 1614, 1682, 1688, 3136, 3153, 3203, 3204, 3233, 3250
Zero-point energy: 69.0 kcal/mol
Entropy at 298.15 K (vibrations below 60 cm^-1 counted as 60): 435.1 J/(mol K)
Rotational constants (GHz): 1.730, 0.719, 0.620